Distorted molecules: calculated positions (pm), displacements from the relaxed shape (pm), forces (nN, ±0.014) and work on the way back, half of force times distance (zJ); atoms in the order of the SMILES, hydrogens last

COCC/C(=N\CCCO)OC

atom x y z dx dy dz Fx Fy Fz work
C1 272.3 -85.9 236.4 1.4 0.8 -1.1 -3.395 -1.558 0.784 3
O2 161.8 -17.0 180.1 -2.0 -1.6 0.1 0.768 0.418 -1.166 1
C3 46.7 -23.4 258.8 -1.1 0.0 -0.9 -0.106 1.422 0.318 0
C4 -67.0 51.5 187.7 -3.0 1.9 -0.1 -0.009 -0.974 0.599 1
C5 -100.8 -15.5 57.1 -0.9 2.3 -1.4 -0.393 -0.866 -0.150 1
N6 -73.8 17.7 -62.1 0.8 -0.2 -1.8 0.523 0.139 0.554 0
C7 5.7 138.7 -85.8 2.1 0.0 -0.2 -1.236 1.013 0.929 1
C8 63.2 136.1 -225.4 0.1 1.8 0.3 -0.106 -2.008 -0.448 2
C9 -40.1 113.0 -336.7 0.8 -2.7 -1.7 -2.014 3.186 2.985 8
O10 -94.5 -13.5 -337.9 1.1 1.4 -1.3 -0.510 -2.141 0.009 2
O11 -169.3 -130.5 80.4 -0.6 0.8 -2.8 0.840 1.137 2.255 3
C12 -202.3 -207.5 -29.6 2.8 0.3 1.8 -2.464 -0.909 -1.859 5
H13 354.2 -79.1 171.3 -1.6 -1.6 1.0 1.616 0.474 -1.359 2
H14 245.0 -193.1 248.5 -0.7 -0.6 -0.9 0.432 0.781 0.078 0
H15 292.8 -43.7 332.8 -4.8 2.0 -2.4 0.701 0.256 1.009 3
H16 20.9 -124.6 278.0 0.8 3.6 2.2 -0.735 -1.863 0.008 4
H17 65.5 20.8 357.1 -0.3 -1.8 -0.4 -0.021 0.445 0.089 0
H18 -33.4 152.2 167.9 1.3 -0.5 -2.2 -0.213 0.494 0.207 0
H19 -156.8 50.3 254.2 -4.3 1.0 2.9 1.107 0.184 -0.977 4
H20 -65.8 224.3 -73.9 -3.3 -1.3 4.1 1.098 -0.618 -0.323 2
H21 86.4 150.3 -11.0 2.8 -0.1 1.3 -0.562 -0.138 -0.567 1
H22 135.6 52.7 -230.4 -0.1 -0.3 1.6 -0.242 0.493 -0.034 0
H23 116.7 226.8 -243.9 0.0 -1.1 -0.8 0.537 1.060 -0.222 0
H24 -123.6 191.5 -323.1 -3.3 0.9 -0.3 1.615 -1.299 -0.291 3
H25 4.0 132.7 -430.4 -0.3 1.0 2.4 0.829 0.105 -1.846 2
H26 -111.7 -40.6 -245.9 -0.3 -4.3 -2.3 0.257 0.606 -0.430 1
H27 -113.6 -238.4 -86.1 3.1 -2.0 2.0 -0.430 0.222 0.000 1
H28 -257.5 -296.8 8.2 -1.7 -1.2 1.2 0.902 1.115 -0.361 2
H29 -273.4 -147.7 -92.6 -1.7 3.2 3.4 1.212 -1.178 0.208 3

Sum of the work: 56 zJ. Energy above the relaxed shape: 56 zJ

CC(=O)NC(=S)NCF

atom x y z dx dy dz Fx Fy Fz work
C1 -244.5 -142.0 61.8 2.8 -2.6 -0.9 -1.022 3.576 3.127 7
C2 -135.3 -58.9 2.7 -0.5 2.6 2.1 -1.408 0.583 -2.804 2
O3 -146.6 3.1 -103.0 1.7 3.2 0.7 -0.800 -0.637 0.834 1
N4 -20.8 -57.3 71.0 -3.5 6.2 -1.6 1.864 -2.624 4.679 15
C5 98.2 2.9 45.9 -4.8 0.6 -1.1 4.285 3.054 -1.061 9
S6 229.2 -8.9 153.6 1.7 7.6 0.0 -2.241 -0.350 -1.240 3
N7 103.6 77.1 -70.3 -0.7 2.2 -4.2 0.636 -1.838 3.639 10
C8 211.8 158.6 -104.5 -2.9 3.6 0.7 1.548 -0.356 -3.355 4
F9 207.3 283.3 -47.6 2.7 1.4 3.9 -0.376 0.102 -0.103 1
H10 -316.5 -70.9 115.8 -6.2 -0.7 -2.9 1.954 -1.307 -0.535 5
H11 -306.1 -173.9 -15.0 0.9 9.2 1.7 -1.351 -1.920 -2.489 12
H12 -211.8 -218.5 131.4 0.6 -1.2 1.3 -0.037 -0.149 -0.258 0
H13 -12.2 -113.4 158.0 2.4 3.3 0.0 -0.548 0.967 -1.541 -1
H14 17.2 77.7 -115.6 0.1 -0.6 2.5 -2.451 0.632 -2.106 3
H15 301.0 109.0 -71.9 -5.9 -1.6 -3.0 0.817 -0.046 0.645 3
H16 220.7 167.3 -218.4 6.6 1.9 -5.1 -0.870 0.316 2.568 9

Sum of the work: 83 zJ. Energy above the relaxed shape: 84 zJ

C=C[C@H](OC/C=C/N)SC

atom x y z dx dy dz Fx Fy Fz work
C1 61.2 -197.0 229.1 0.0 0.0 0.0 -0.031 -0.050 -0.008 0
C2 57.5 -250.1 107.1 0.0 0.0 0.0 0.163 0.057 0.017 0
C3 48.6 -170.6 -19.2 0.0 0.0 0.0 -1.010 0.237 0.600 0
O4 58.8 -34.5 9.6 0.0 0.0 0.0 0.225 0.028 0.101 0
C5 82.0 46.4 -105.7 0.0 0.0 0.0 0.052 0.024 -0.052 0
C6 99.9 187.3 -62.5 0.0 0.0 0.0 -0.012 -0.023 -0.006 0
C7 15.2 283.7 -99.9 0.0 0.0 0.0 0.039 -0.009 0.022 0
N8 29.0 419.4 -73.1 0.0 0.0 0.0 -0.050 0.019 -0.015 0
S9 -115.0 -208.8 -99.7 -9.6 4.6 9.8 5.026 -2.564 -5.407 57
C10 -225.3 -155.7 11.9 0.0 0.0 0.0 -2.948 1.900 4.127 0
H11 66.2 -260.4 316.4 0.0 0.0 0.0 -0.020 0.006 0.008 0
H12 60.0 -90.0 243.1 0.0 0.0 0.0 0.014 0.022 0.002 0
H13 58.1 -357.4 93.0 0.0 0.0 0.0 -0.001 0.001 0.001 0
H14 127.3 -202.0 -88.9 0.0 0.0 0.0 -0.497 -0.092 -0.273 0
H15 171.4 8.4 -156.7 0.0 0.0 0.0 -0.031 0.020 0.021 0
H16 -2.3 37.5 -174.7 0.0 0.0 0.0 -0.012 -0.011 -0.003 0
H17 184.8 210.3 0.9 0.0 0.0 0.0 -0.004 0.004 -0.006 0
H18 -69.6 259.3 -162.8 0.0 0.0 0.0 -0.017 -0.003 -0.008 0
H19 91.6 441.1 2.6 0.0 0.0 0.0 0.024 -0.002 0.017 0
H20 -57.8 469.5 -64.9 0.0 0.0 0.0 0.018 -0.006 -0.007 0
H21 -323.2 -163.2 -34.8 0.0 0.0 0.0 -0.115 0.078 0.167 0
H22 -222.8 -216.9 101.8 0.0 0.0 0.0 -0.390 0.185 0.355 0
H23 -204.9 -51.9 37.4 0.0 0.0 0.0 -0.420 0.180 0.347 0

Sum of the work: 57 zJ. Energy above the relaxed shape: 51 zJ

CP(C)C(=O)C(=O)C1CCC1

atom x y z dx dy dz Fx Fy Fz work
C1 120.6 -222.2 -137.8 0.0 0.0 0.0 0.008 0.017 -0.027 0
P2 -40.2 -171.1 -211.4 0.0 0.0 0.0 0.008 -0.021 -0.020 0
C3 -149.8 -305.3 -152.5 0.0 0.0 0.0 -0.020 -0.039 -0.001 0
C4 -92.2 -43.5 -87.8 0.0 0.0 0.0 0.017 -0.046 0.020 0
O5 -198.8 -45.6 -29.7 0.0 0.0 0.0 -0.002 0.022 -0.007 0
C6 2.0 76.7 -68.8 0.0 0.0 0.0 -0.138 -0.078 -0.192 0
O7 95.7 90.2 -144.6 0.0 0.0 0.0 0.018 0.020 0.052 0
C8 -27.7 166.7 46.4 0.0 0.0 0.0 -0.600 -1.153 -2.391 0
C9 67.9 283.9 74.2 0.0 0.0 0.0 -1.633 0.841 -3.222 0
C10 40.4 248.9 213.0 -18.3 -1.2 -11.7 11.906 1.229 8.307 158
C11 7.3 109.4 186.9 0.0 0.0 0.0 -2.658 -2.306 -1.182 0
H12 194.4 -144.2 -154.3 0.0 0.0 0.0 -0.003 -0.017 0.002 0
H13 112.4 -243.8 -31.3 0.0 0.0 0.0 0.006 0.004 0.023 0
H14 153.4 -312.5 -189.1 0.0 0.0 0.0 -0.007 0.002 -0.004 0
H15 -127.4 -395.9 -208.6 0.0 0.0 0.0 0.010 0.008 0.012 0
H16 -137.9 -324.4 -45.9 0.0 0.0 0.0 -0.002 0.009 -0.008 0
H17 -253.3 -277.8 -171.6 0.0 0.0 0.0 0.001 0.013 -0.001 0
H18 -132.6 196.0 43.6 0.0 0.0 0.0 0.038 0.003 0.043 0
H19 166.4 262.7 33.3 0.0 0.0 0.0 0.099 -0.096 0.621 0
H20 36.2 382.7 42.1 0.0 0.0 0.0 -0.020 -0.036 -0.324 0
H21 -19.1 308.2 273.9 0.0 0.0 0.0 -2.792 1.416 0.738 0
H22 149.9 255.9 283.3 0.0 0.0 0.0 -4.432 -0.078 -2.509 0
H23 -74.5 66.8 244.2 0.0 0.0 0.0 -0.068 -0.258 -0.176 0
H24 88.9 37.3 180.7 0.0 0.0 0.0 0.264 0.544 0.247 0

Sum of the work: 158 zJ. Energy above the relaxed shape: 180 zJ

CS(=O)(=O)[C@H]1CC[C@H]1C(=O)O

atom x y z dx dy dz Fx Fy Fz work
C1 105.4 203.3 128.7 0.0 0.0 0.0 0.586 0.286 0.043 0
S2 140.1 44.7 60.2 0.0 0.0 0.0 9.624 0.215 -3.398 0
O3 303.1 46.1 4.7 27.1 0.3 -9.2 -10.926 0.073 3.564 164
O4 97.5 -56.3 153.3 0.0 0.0 0.0 0.222 -0.355 0.223 0
C5 36.3 32.6 -84.4 0.0 0.0 0.0 0.457 0.009 -0.516 0
C6 74.7 -94.8 -164.2 0.0 0.0 0.0 -0.020 -0.087 0.005 0
C7 -46.7 -167.8 -102.7 0.0 0.0 0.0 -0.035 0.016 -0.086 0
C8 -103.8 -30.5 -62.5 0.0 0.0 0.0 0.042 -0.171 0.193 0
C9 -175.0 -11.4 68.2 0.0 0.0 0.0 -0.099 -0.056 0.043 0
O10 -189.3 95.0 123.1 0.0 0.0 0.0 0.046 0.022 0.012 0
O11 -227.2 -125.5 114.8 0.0 0.0 0.0 0.034 0.052 -0.018 0
H12 -0.7 210.2 150.3 0.0 0.0 0.0 -0.080 -0.195 -0.084 0
H13 138.2 279.3 58.5 0.0 0.0 0.0 0.039 -0.010 -0.014 0
H14 164.3 208.5 220.1 0.0 0.0 0.0 0.006 0.000 -0.079 0
H15 41.8 128.1 -136.0 0.0 0.0 0.0 0.057 0.037 0.038 0
H16 63.7 -77.1 -271.0 0.0 0.0 0.0 -0.006 0.026 0.012 0
H17 173.5 -135.2 -144.2 0.0 0.0 0.0 0.007 0.082 0.023 0
H18 -18.8 -225.3 -15.0 0.0 0.0 0.0 0.003 -0.017 0.004 0
H19 -107.7 -228.3 -169.2 0.0 0.0 0.0 0.002 0.021 0.041 0
H20 -170.5 8.1 -139.9 0.0 0.0 0.0 0.058 0.065 -0.002 0
H21 -271.6 -103.4 197.7 0.0 0.0 0.0 -0.017 -0.012 0.000 0

Sum of the work: 164 zJ. Energy above the relaxed shape: 229 zJ